**Computed reaction thermochemistry (isolated molecules, 298.15 K, ±2 kJ/mol)**

reaction: type, reaction enthalpy (kJ/mol)
- C#CC(=NC)C1CO1 + O -> C#CC(=O)C1CO1 + CN: reverse of the imine formation with methylamine, 29